## Calculated bond lengths and angles of CN(C)CS (gas phase, atoms numbered as in the SMILES, hydrogens last)

bond: length (Å)
- C1-N2: 1.451
- N2-C3: 1.450
- N2-C4: 1.430
- C4-S5: 1.854
- C1-H6: 1.088
- C1-H7: 1.089
- C1-H8: 1.097
- C3-H9: 1.089
- C3-H10: 1.098
- C3-H11: 1.088
- C4-H12: 1.087
- C4-H13: 1.088
- S5-H14: 1.337

angle: value (degrees)
- C1-N2-C3: 111.6
- C1-N2-C4: 113.2
- C3-N2-C4: 113.0
- N2-C4-S5: 117.7